## Effects of one substituent (calculated, isolated molecules, 298.15 K, from a machine-learned potential, ±0.5 kcal/mol)

### Bond dissociation enthalpy

substituent	molecule	product	bond dissociation enthalpy (kcal/mol)
carboxy	NC(C(=O)O)C(=O)OCCl	NC([C]=O)C(=O)O + [O]CCl	95.3
methoxycarbonyl	COC(=O)C(N)C(=O)OCCl	COC(=O)C(N)[C]=O + [O]CCl	95.5
vinyl	C=CC(N)C(=O)OCCl	C=CC(N)[C]=O + [O]CCl	95.6
ethynyl	C#CC(N)C(=O)OCCl	C#CC(N)[C]=O + [O]CCl	95.8
tert-butyl	CC(C)(C)C(N)C(=O)OCCl	CC(C)(C)C(N)[C]=O + [O]CCl	95.8
fluoro	NC(F)C(=O)OCCl	NC(F)[C]=O + [O]CCl	96.0
dimethylamino	CN(C)C(N)C(=O)OCCl	CN(C)C(N)[C]=O + [O]CCl	96.2
acetamido	CC(=O)NC(N)C(=O)OCCl	CC(=O)NC(N)[C]=O + [O]CCl	96.4
hydroxymethyl	NC(CO)C(=O)OCCl	NC([C]=O)CO + [O]CCl	96.6
mercapto	NC(S)C(=O)OCCl	NC(S)[C]=O + [O]CCl	97.0
methylthio	CSC(N)C(=O)OCCl	CSC(N)[C]=O + [O]CCl	97.2
hydroxy	NC(O)C(=O)OCCl	NC(O)[C]=O + [O]CCl	97.3

substituent	molecule	product	bond dissociation enthalpy (kcal/mol)
4-chlorophenyl	OB(O)CCC(Br)c1ccc(Cl)cc1	[CH2]CB(O)O + Clc1ccc([CH]Br)cc1	77.2
acetyl	CC(=O)C(Br)CCB(O)O	CC(=O)[CH]Br + [CH2]CB(O)O	80.6
mercapto	OB(O)CCC(S)Br	[CH2]CB(O)O + S[CH]Br	83.1
chloromethyl	OB(O)CCC(Br)CCl	[CH2]CB(O)O + ClC[CH]Br	88.2
H	OB(O)CCCBr	[CH2]CB(O)O + [CH2]Br	88.7
trifluoromethyl	OB(O)CCC(Br)C(F)(F)F	[CH2]CB(O)O + FC(F)(F)[CH]Br	90.3

### Hydrolysis of the C(=O)-O bond with O

substituent	molecule	product	reaction enthalpy (kcal/mol)
carboxy	CC(=O)OC(C)CC(=O)O	CC(=O)O + CC(O)CC(=O)O	1.3
nitro	CC(=O)OC(C)C[N+](=O)[O-]	CC(=O)O + CC(O)C[N+](=O)[O-]	1.6
bromo	CC(=O)OC(C)CBr	CC(=O)O + CC(O)CBr	1.9
amino	CC(=O)OC(C)CN	CC(=O)O + CC(O)CN	2.0
2-furyl	CC(=O)OC(C)Cc1ccco1	CC(=O)O + CC(O)Cc1ccco1	2.6
acetamido	CC(=O)NCC(C)OC(C)=O	CC(=O)NCC(C)O + CC(=O)O	2.9
isopropenyl	C=C(C)CC(C)OC(C)=O	C=C(C)CC(C)O + CC(=O)O	3.4
fluoromethyl	CC(=O)OC(C)CCF	CC(=O)O + CC(O)CCF	3.6
cyclopropyl	CC(=O)OC(C)CC1CC1	CC(=O)O + CC(O)CC1CC1	3.7
isopropyl	CC(=O)OC(C)CC(C)C	CC(=O)O + CC(C)CC(C)O	4.6
cyclobutyl	CC(=O)OC(C)CC1CCC1	CC(=O)O + CC(O)CC1CCC1	5.1
hydroxymethyl	CC(=O)OC(C)CCO	CC(=O)O + CC(O)CCO	5.4